# Bonds broken and formed (computed, isolated molecules, 298.15 K, bond dissociation enthalpies in kJ/mol, from a machine-learned potential, ±2 kJ/mol)

C=CC1CCCC(C(=O)O)C1 + O (water) -> O=C(O)O + C=CC1CCCCC1 (vinylcyclohexane); broken C-C in C=CC1CCCC(C(=O)O)C1 384.2, O-H in O (water) 496.4; formed C-O in O=C(O)O 465.2, C-H in C=CC1CCCCC1 (vinylcyclohexane) 413.9; ΔH 880.6 - 879.1 = 1.5 kJ/mol